# Interaction energies of C#CCCSC and S, S···S (computed, isolated molecules, molecules kept rigid in the shapes that they have in contact, zero with the same shapes far apart, ±0.4 kJ/mol)

{"distance_angstrom": 3.46, "energy_kj_per_mol": -7}
{"distance_angstrom": 3.66, "energy_kj_per_mol": -13}
{"distance_angstrom": 3.86, "energy_kj_per_mol": -14}
{"distance_angstrom": 4.06, "energy_kj_per_mol": -14}
{"distance_angstrom": 4.26, "energy_kj_per_mol": -12}
{"distance_angstrom": 4.56, "energy_kj_per_mol": -9}
{"distance_angstrom": 4.86, "energy_kj_per_mol": -7}
{"distance_angstrom": 5.36, "energy_kj_per_mol": -4}
{"distance_angstrom": 5.86, "energy_kj_per_mol": -2}
{"distance_angstrom": 6.86, "energy_kj_per_mol": -1}
{"distance_angstrom": 7.86, "energy_kj_per_mol": 0}
{"distance_angstrom": 9.86, "energy_kj_per_mol": 0}